Vibrations, calculated (isolated molecules, harmonic):

O=C(Cc1cccs1)OC(=O)C[N+](=O)[O-], C8H7NO5S:

Frequencies (harmonic, cm-1): 24, 42, 45, 63, 68, 90, 108, 138, 211, 267, 283, 318, 405, 463, 484, 508, 554, 580, 594, 601, 657, 696, 720, 745, 769, 780, 836, 862, 873, 927, 931, 966, 984, 1014, 1064, 1094, 1111, 1169, 1204, 1217, 1232, 1293, 1325, 1378, 1397, 1412, 1447, 1462, 1480, 1579, 1627, 1832, 1872, 3081, 3106, 3136, 3181, 3215, 3230, 3256
Zero-point energy: 4.092 eV
Entropy at 298.15 K (vibrations below 60 cm^-1 counted as 60): 506.1 J/(mol K)
Rotational constants (GHz): 0.748, 0.461, 0.325

O=C(O)CC(=O)OC(=O)CBr, C5H5BrO5:

Frequencies (harmonic, cm-1): 25, 35, 66, 90, 102, 144, 200, 243, 286, 347, 420, 503, 535, 540, 600, 660, 696, 716, 742, 835, 904, 922, 954, 998, 1131, 1163, 1179, 1190, 1263, 1311, 1314, 1422, 1440, 1448, 1816, 1842, 1852, 3093, 3106, 3150, 3172, 3764
Zero-point energy: 2.865 eV
Entropy at 298.15 K (vibrations below 60 cm^-1 counted as 60): 455.4 J/(mol K)
Rotational constants (GHz): 1.419, 0.404, 0.344